## Conformers of FC(F)(F)c1ccc([C@@H]2N[C@H]2[C@H]2CO2)cc1, computed (gas phase, atoms numbered as in the SMILES, hydrogens last, from a machine-learned potential, ±0.004 eV)

conformer: shape | ΔE (eV)
- 1: F1-C2-C5-C6 -36°; C7-C8-C9-N10 14°; N10-C11-C12-C13 -44° | 0.000
- 2: F1-C2-C5-C6 -63°; C7-C8-C9-N10 -168°; N10-C11-C12-C13 -43° | 0.001
- 3: F1-C2-C5-C6 120°; C7-C8-C9-N10 -167°; N10-C11-C12-C13 -163° | 0.094
- 4: F1-C2-C5-C6 -54°; C7-C8-C9-N10 -169°; N10-C11-C12-C13 -163° | 0.095